## Calculated conformers (isolated molecules, atoms numbered as in the SMILES, hydrogens last, machine-learned potential, ±0.1 kcal/mol)

### NC(=O)c1c[nH]c2ccccc12

| conformer | shape | relative energy (kcal/mol) |
| --- | --- | --- |
| 1 | H13-N1-C2-O3 157°; N1-C2-C4-C5 164° | 0.00 |
| 2 | H13-N1-C2-O3 154°; N1-C2-C4-C5 -14° | 0.47 |

### NCc1c[nH]c2ccccc12

| conformer | shape | relative energy (kcal/mol) |
| --- | --- | --- |
| 1 | H12-N1-C2-C3 57°; N1-C2-C3-C4 -108° | 0.00 |
| 2 | H12-N1-C2-C3 178°; N1-C2-C3-C4 -124° | 0.16 |

### O=C(O)c1c[nH]c2ccccc12

| conformer | shape | relative energy (kcal/mol) |
| --- | --- | --- |
| 1 | O1-C2-O3-H13 0°; O1-C2-C4-C5 180° | 0.00 |
| 2 | O1-C2-O3-H13 0°; O1-C2-C4-C5 1° | 0.41 |
| 3 | O1-C2-O3-H13 -171°; O1-C2-C4-C5 18° | 6.16 |
| 4 | O1-C2-O3-H13 -173°; O1-C2-C4-C5 -170° | 6.59 |